Distorted molecules, calculated forces (eV/Å, ±0.009) and positions (Å). Atoms in the order of the SMILES, hydrogens last

**O=C(O)/C=C/C=C\F**

Energy above the relaxed shape: 0.294 eV

O1: force (-0.185, -0.495, -0.997); at (-1.381, 1.777, 1.503)
C2: force (-0.728, 1.659, 0.937); at (-1.544, 1.439, 0.340)
O3: force (0.935, -1.134, -0.274); at (-2.507, 2.018, -0.442)
C4: force (3.478, -2.511, 1.237); at (-0.773, 0.508, -0.412)
C5: force (-2.501, 1.296, -2.233); at (0.304, -0.177, 0.197)
C6: force (1.306, -0.809, 0.930); at (1.098, -1.135, -0.518)
C7: force (-1.454, 0.978, -1.062); at (2.125, -1.840, 0.044)
F8: force (0.529, -0.242, 0.559); at (2.402, -1.630, 1.317)
H9: force (-0.796, 1.016, 0.757); at (-2.920, 2.634, 0.134)
H10: force (-0.430, -0.008, -0.565); at (-0.951, 0.342, -1.446)
H11: force (0.218, 0.106, 1.119); at (0.521, 0.054, 1.200)
H12: force (-0.215, -0.060, -0.755); at (0.896, -1.345, -1.537)
H13: force (-0.156, 0.203, 0.347); at (2.752, -2.562, -0.477)

**CCC(=O)O/N=C\C1CCC1**

Energy above the relaxed shape: 8.439 eV

C1: force (-9.242, 8.706, -3.240); at (1.108, 3.182, 2.852)
C2: force (7.154, -3.745, 3.583); at (0.274, 2.142, 2.208)
C3: force (-6.353, -6.080, -0.121); at (1.146, 1.594, 1.135)
O4: force (9.529, 4.898, -1.500); at (2.176, 1.782, 0.771)
O5: force (-5.560, 0.644, 2.439); at (0.840, 0.330, 0.384)
N6: force (0.493, -3.268, -2.257); at (-0.658, 0.016, 0.885)
C7: force (8.055, 5.403, -1.426); at (-1.094, -1.078, 0.223)
C8: force (-2.454, -2.237, 3.074); at (-0.184, -1.579, -0.971)
C9: force (-4.451, 1.953, 3.015); at (-0.820, -2.785, -1.753)
C10: force (0.338, 2.449, -0.713); at (-0.364, -2.153, -2.970)
C11: force (-24.136, -16.444, 4.816); at (-0.031, -0.680, -2.168)
H12: force (1.106, -1.456, -1.174); at (0.419, 3.757, 3.642)
H13: force (7.163, -2.711, 4.029); at (1.826, 2.905, 3.367)
H14: force (0.395, -3.063, 1.148); at (1.256, 4.213, 2.196)
H15: force (-6.915, 2.008, -2.548); at (-0.591, 2.283, 1.870)
H16: force (0.373, 1.191, -1.568); at (0.118, 1.290, 2.995)
H17: force (-4.428, -2.010, 1.342); at (-1.925, -1.484, 0.538)
H18: force (1.396, 0.466, 0.317); at (0.660, -2.037, -0.518)
H19: force (1.019, -0.473, -0.478); at (-0.730, -3.784, -1.365)
H20: force (1.642, -0.057, -0.155); at (-1.981, -2.655, -1.679)
H21: force (2.910, -0.818, -1.019); at (0.523, -2.581, -3.218)
H22: force (-0.727, 0.507, -0.957); at (-0.995, -2.251, -3.812)
H23: force (23.385, 13.144, -6.098); at (0.628, -0.306, -2.348)
H24: force (-0.694, 0.993, -0.510); at (-0.921, -0.113, -2.164)